Calculated reaction enthalpies from bond strengths (gas phase, 298.15 K, bond dissociation enthalpies in kJ/mol, from a machine-learned potential, ±2 kJ/mol)

CC(C#N)CCCc1ccccc1 + N -> CC(N)C#N + CCCc1ccccc1: ΔH 42.4 kJ/mol
  broken: C-C in CC(C#N)CCCc1ccccc1 343.2, N-H in N 448.6
  formed: C-N in CC(N)C#N 324.9, C-H in CCCc1ccccc1 424.5

CC(C#N)CCF + OO -> CC(O)C#N + OCCF: ΔH -198.8 kJ/mol
  broken: C-C in CC(C#N)CCF 344.7, O-O in OO 209.5
  formed: C-O in CC(O)C#N 353.3, C-O in OCCF 399.7

CC(C#N)CCS(C)(=O)=O + ClCl -> CS(=O)(=O)CCl + CC(C#N)CCl: ΔH -61.0 kJ/mol
  broken: C-C in CC(C#N)CCS(C)(=O)=O 395.9, Cl-Cl in ClCl 242.0
  formed: C-Cl in CS(=O)(=O)CCl 344.8, C-Cl in CC(C#N)CCl 354.1

CC(C)C(C)CCC#N + ClCl -> CC(C)C(C)CC(Cl)C#N + Cl: ΔH -101.8 kJ/mol
  broken: C-H in CC(C)C(C)CCC#N 387.7, Cl-Cl in ClCl 242.0
  formed: C-Cl in CC(C)C(C)CC(Cl)C#N 300.4, H-Cl in Cl 431.1

CC(C)C(C)CCC(=O)O + C -> CC(=O)CCC(C)C(C)C + O: ΔH 46.3 kJ/mol
  broken: C-O in CC(C)C(C)CCC(=O)O 458.2, C-H in C 438.0
  formed: C-C in CC(=O)CCC(C)C(C)C 353.5, O-H in O 496.4

CC(C)C(C)CCC(F)(F)F + OO -> CC(C)C(O)CCC(F)(F)F + CO: ΔH -209.3 kJ/mol
  broken: C-C in CC(C)C(C)CCC(F)(F)F 364.3, O-O in OO 209.5
  formed: C-O in CC(C)C(O)CCC(F)(F)F 399.0, C-O in CO 384.1

CC(C)C(C)CCC(N)=O + [H][H] -> CCC(N)=O + CCC(C)C: ΔH -41.1 kJ/mol
  broken: C-C in CC(C)C(C)CCC(N)=O 361.8, H-H in [H][H] 435.4
  formed: C-H in CCC(N)=O 425.1, C-H in CCC(C)C 413.2

CC(C)C(C)CCC=O + Br -> CC(C)C(Br)CCC=O + C: ΔH -14.3 kJ/mol
  broken: C-C in CC(C)C(C)CCC=O 362.8, Br-H in Br 364.7
  formed: C-Br in CC(C)C(Br)CCC=O 303.8, C-H in C 438.0